Computed forces (±0.009 eV/Å), one bond to hydrogen stretched or pressed. Atoms in the order of the SMILES, hydrogens last

| molecule | bond | relaxed length (Å) | length (Å) | force on H, away from its neighbour (eV/Å) | energy above the relaxed shape (eV) |
| --- | --- | --- | --- | --- | --- |
| C[Si](C)(C)[C@@H]1C[C@@H]1CN | C4–H17 | 1.09 | 1.00 | 3.66 | 0.14 |